Calculated conformers (gas phase, atoms numbered as in the SMILES, hydrogens last, ±0.1 kcal/mol):

**N[C@@H](CCl)C(=O)NCc1ccc([N+](=O)[O-])cc1**

conformer  shape                                                                                                                       ΔE (kcal/mol)
1          H18-N1-C2-C3 -38°; N1-C2-C3-Cl4 57°; N1-C2-C5-O6 -171°; C2-C5-N7-C8 -179°; C5-N7-C8-C9 97°; hydrogen bond N7-H···N1 2.14 Å  0.00
2          H18-N1-C2-C3 161°; N1-C2-C3-Cl4 -65°; N1-C2-C5-O6 168°; C2-C5-N7-C8 -176°; C5-N7-C8-C9 91°                                  0.74
3          H18-N1-C2-C3 161°; N1-C2-C3-Cl4 -64°; N1-C2-C5-O6 168°; C2-C5-N7-C8 -173°; C5-N7-C8-C9 86°                                  0.75
4          H18-N1-C2-C3 159°; N1-C2-C3-Cl4 -65°; N1-C2-C5-O6 166°; C2-C5-N7-C8 -180°; C5-N7-C8-C9 -89°                                 0.90
5          H18-N1-C2-C3 71°; N1-C2-C3-Cl4 -62°; N1-C2-C5-O6 -165°; C2-C5-N7-C8 176°; C5-N7-C8-C9 -93°                                  0.92

**N[C@@H](CF)C(=O)NCC1CCC1**

conformer  shape                                                                                                                      ΔE (kcal/mol)
1          H13-N1-C2-C3 41°; N1-C2-C3-F4 -61°; N1-C2-C5-O6 172°; C2-C5-N7-C8 -173°; C5-N7-C8-C9 90°                                   0.00
2          H13-N1-C2-C3 42°; N1-C2-C3-F4 -62°; N1-C2-C5-O6 167°; C2-C5-N7-C8 -178°; C5-N7-C8-C9 -99°; hydrogen bond N7-H···N1 2.15 Å  0.05
3          H13-N1-C2-C3 -48°; N1-C2-C3-F4 -58°; N1-C2-C5-O6 -159°; C2-C5-N7-C8 178°; C5-N7-C8-C9 100°                                 0.17
4          H13-N1-C2-C3 82°; N1-C2-C3-F4 52°; N1-C2-C5-O6 -174°; C2-C5-N7-C8 174°; C5-N7-C8-C9 -86°                                   0.23
5          H13-N1-C2-C3 68°; N1-C2-C3-F4 -57°; N1-C2-C5-O6 -160°; C2-C5-N7-C8 -180°; C5-N7-C8-C9 84°                                  0.24

**N[C@@H](CO)C(=O)NCCl**

conformer  shape                                                                                                                                                        ΔE (kcal/mol)
1          H10-N1-C2-C3 -42°; N1-C2-C3-O4 -170°; C2-C3-O4-H15 -54°; N1-C2-C5-O6 -162°; C2-C5-N7-C8 172°; hydrogen bond O4-H···O6 1.97 Å                                 0.00
2          H10-N1-C2-C3 25°; N1-C2-C3-O4 -174°; C2-C3-O4-H15 -41°; N1-C2-C5-O6 175°; C2-C5-N7-C8 177°; hydrogen bond O4-H···O6 1.99 Å; hydrogen bond N7-H···N1 2.13 Å   1.25
3          H10-N1-C2-C3 39°; N1-C2-C3-O4 -60°; C2-C3-O4-H15 -77°; N1-C2-C5-O6 169°; C2-C5-N7-C8 -170°                                                                   1.25
4          H10-N1-C2-C3 76°; N1-C2-C3-O4 53°; C2-C3-O4-H15 -43°; N1-C2-C5-O6 83°; C2-C5-N7-C8 -175°; hydrogen bond O4-H···N1 2.22 Å; hydrogen bond N7-H···O4 1.99 Å     2.34
5          H10-N1-C2-C3 136°; N1-C2-C3-O4 -167°; C2-C3-O4-H15 -171°; N1-C2-C5-O6 -4°; C2-C5-N7-C8 169°; hydrogen bond N1-H···O6 2.17 Å; hydrogen bond N7-H···O4 2.02 Å  2.51

**N[C@@H](CO)C(=O)NCF**

conformer  shape                                                                                                                                                     ΔE (kcal/mol)
1          H10-N1-C2-C3 76°; N1-C2-C3-O4 62°; C2-C3-O4-H15 77°; N1-C2-C5-O6 -152°; C2-C5-N7-C8 -175°                                                                 0.00
2          H10-N1-C2-C3 -43°; N1-C2-C3-O4 -169°; C2-C3-O4-H15 -54°; N1-C2-C5-O6 -161°; C2-C5-N7-C8 173°; hydrogen bond O4-H···O6 1.97 Å                              0.55
3          H10-N1-C2-C3 41°; N1-C2-C3-O4 -60°; C2-C3-O4-H15 179°; N1-C2-C5-O6 169°; C2-C5-N7-C8 -172°                                                                1.89
4          H10-N1-C2-C3 74°; N1-C2-C3-O4 55°; C2-C3-O4-H15 -43°; N1-C2-C5-O6 75°; C2-C5-N7-C8 -177°; hydrogen bond O4-H···N1 2.25 Å; hydrogen bond N7-H···O4 2.02 Å  2.80
5          H10-N1-C2-C3 179°; N1-C2-C3-O4 59°; C2-C3-O4-H15 -171°; N1-C2-C5-O6 91°; C2-C5-N7-C8 -178°; hydrogen bond N7-H···O4 1.98 Å                                4.44

**N[C@@H](CO)C(=O)NC[N+](=O)[O-]**

conformer  shape                                                                                                                          ΔE (kcal/mol)
1          H12-N1-C2-C3 -34°; N1-C2-C3-O4 55°; C2-C3-O4-H17 75°; N1-C2-C5-O6 -160°; C2-C5-N7-C8 -169°; hydrogen bond N7-H···N1 2.12 Å     0.00
2          H12-N1-C2-C3 76°; N1-C2-C3-O4 58°; C2-C3-O4-H17 76°; N1-C2-C5-O6 -153°; C2-C5-N7-C8 -170°; hydrogen bond N7-H···N1 2.14 Å      0.00
3          H12-N1-C2-C3 -41°; N1-C2-C3-O4 62°; C2-C3-O4-H17 80°; N1-C2-C5-O6 -156°; C2-C5-N7-C8 169°                                      0.57
4          H12-N1-C2-C3 -51°; N1-C2-C3-O4 -58°; C2-C3-O4-H17 -177°; N1-C2-C5-O6 -154°; C2-C5-N7-C8 -167°; hydrogen bond N7-H···N1 2.14 Å  1.99
5          H12-N1-C2-C3 153°; N1-C2-C3-O4 51°; C2-C3-O4-H17 -65°; N1-C2-C5-O6 88°; C2-C5-N7-C8 160°; hydrogen bond N7-H···O4 2.00 Å       2.64

**N[C@@H](Cc1ccccc1)C(=O)NCC(=O)O**

conformer  shape                                                                                                                             ΔE (kcal/mol)
1          H17-N1-C2-C3 39°; N1-C2-C3-C4 -64°; C2-C3-C4-C5 105°; N1-C2-C10-O11 166°; C2-C10-N12-C13 -173°; hydrogen bond O16-H···O11 1.75 Å  0.00
2          H17-N1-C2-C3 81°; N1-C2-C3-C4 51°; C2-C3-C4-C5 76°; N1-C2-C10-O11 -169°; C2-C10-N12-C13 -178°; hydrogen bond N12-H···N1 2.13 Å    0.51
3          H17-N1-C2-C3 46°; N1-C2-C3-C4 -63°; C2-C3-C4-C5 102°; N1-C2-C10-O11 166°; C2-C10-N12-C13 -165°                                    0.57
4          H17-N1-C2-C3 162°; N1-C2-C3-C4 -63°; C2-C3-C4-C5 -74°; N1-C2-C10-O11 167°; C2-C10-N12-C13 -170°                                   2.00
5          H17-N1-C2-C3 -47°; N1-C2-C3-C4 -61°; C2-C3-C4-C5 100°; N1-C2-C10-O11 -159°; C2-C10-N12-C13 -175°                                  2.77